Conformers (calculated, isolated molecules, atoms numbered as in the SMILES, hydrogens last, ±0.4 kJ/mol)

CC(=O)CC[C@H](CN)CO

conformer: shape, ΔE (kJ/mol)
1: C1-C2-C4-C5 -164°; C2-C4-C5-C6 85°; C4-C5-C6-C7 -58°; C5-C6-C7-N8 -73°; C6-C7-N8-H21 70°; hydrogen bond N8-H···O3 2.28 Å, 0.0
2: C1-C2-C4-C5 167°; C2-C4-C5-C6 -85°; C4-C5-C6-C7 -173°; C5-C6-C7-N8 168°; C6-C7-N8-H21 -76°; hydrogen bond O10-H···O3 1.95 Å, 0.1
3: C1-C2-C4-C5 -177°; C2-C4-C5-C6 -178°; C4-C5-C6-C7 66°; C5-C6-C7-N8 171°; C6-C7-N8-H21 173°; hydrogen bond O10-H···N8 1.99 Å, 3.6
4: C1-C2-C4-C5 161°; C2-C4-C5-C6 -84°; C4-C5-C6-C7 61°; C5-C6-C7-N8 173°; C6-C7-N8-H21 -71°; hydrogen bond O10-H···N8 1.97 Å, 3.9
5: C1-C2-C4-C5 -61°; C2-C4-C5-C6 -171°; C4-C5-C6-C7 -57°; C5-C6-C7-N8 -61°; C6-C7-N8-H21 73°; hydrogen bond O10-H···N8 2.00 Å, 5.5

CC/C=C/[C@]1(S(C)(=O)=O)CC[C@H](C(C)(C)C)[C@@H]1CO

1: C1-C2-C3-C4 -115°; C3-C4-C5-S6 129°; C4-C5-S6-C7 -59°; C11-C12-C13-C14 176°; C12-C17-C18-O19 172°; hydrogen bond O19-H···O9 1.97 Å, 0.0
2: C1-C2-C3-C4 120°; C3-C4-C5-S6 127°; C4-C5-S6-C7 -59°; C11-C12-C13-C14 59°; C12-C17-C18-O19 172°; hydrogen bond O19-H···O9 1.97 Å, 0.5
3: C1-C2-C3-C4 -114°; C3-C4-C5-S6 111°; C4-C5-S6-C7 -53°; C11-C12-C13-C14 -64°; C12-C17-C18-O19 171°; hydrogen bond O19-H···O8 1.87 Å, 5.5
4: C1-C2-C3-C4 0°; C3-C4-C5-S6 119°; C4-C5-S6-C7 -50°; C11-C12-C13-C14 -57°; C12-C17-C18-O19 -57°, 6.8
5: C1-C2-C3-C4 120°; C3-C4-C5-S6 -54°; C4-C5-S6-C7 -57°; C11-C12-C13-C14 68°; C12-C17-C18-O19 -60°, 7.1

CC/C=C/[C@]1(S(C)(=O)=O)CC[C@@H](C(C)(C)C)[C@H]1CO

1: C1-C2-C3-C4 -115°; C3-C4-C5-S6 131°; C4-C5-S6-C7 -58°; C11-C12-C13-C14 -67°; C12-C17-C18-O19 57°; hydrogen bond O19-H···O9 1.97 Å, 0.0
2: C1-C2-C3-C4 118°; C3-C4-C5-S6 128°; C4-C5-S6-C7 -58°; C11-C12-C13-C14 53°; C12-C17-C18-O19 56°; hydrogen bond O19-H···O9 1.97 Å, 0.6
3: C1-C2-C3-C4 -117°; C3-C4-C5-S6 -69°; C4-C5-S6-C7 -52°; C11-C12-C13-C14 -68°; C12-C17-C18-O19 56°; hydrogen bond O19-H···O9 1.96 Å, 5.2
4: C1-C2-C3-C4 0°; C3-C4-C5-S6 -71°; C4-C5-S6-C7 -52°; C11-C12-C13-C14 -68°; C12-C17-C18-O19 56°; hydrogen bond O19-H···O8 1.96 Å, 5.6

CC/C=C/[C@]1(S(C)(=O)=O)CC[C@@H](C(C)(C)C)[C@@H]1CO

1: C1-C2-C3-C4 -115°; C3-C4-C5-S6 122°; C4-C5-S6-C7 -64°; C11-C12-C13-C14 -66°; C12-C17-C18-O19 168°; hydrogen bond O19-H···O8 1.89 Å, 0.0
2: C1-C2-C3-C4 2°; C3-C4-C5-S6 -55°; C4-C5-S6-C7 -55°; C11-C12-C13-C14 54°; C12-C17-C18-O19 163°; hydrogen bond O19-H···O9 1.88 Å, 8.6
3: C1-C2-C3-C4 0°; C3-C4-C5-S6 94°; C4-C5-S6-C7 51°; C11-C12-C13-C14 -59°; C12-C17-C18-O19 159°, 13.6
4: C1-C2-C3-C4 -121°; C3-C4-C5-S6 92°; C4-C5-S6-C7 48°; C11-C12-C13-C14 -59°; C12-C17-C18-O19 163°, 16.8
5: C1-C2-C3-C4 118°; C3-C4-C5-S6 117°; C4-C5-S6-C7 -53°; C11-C12-C13-C14 -57°; C12-C17-C18-O19 -60°, 19.6